# Conformers, computed (isolated molecules, atoms numbered as in the SMILES, hydrogens last, from a machine-learned potential, ±0.004 eV)

## CC(C)n1nnnc1OB(O)O

conformer: shape, relative energy (eV)
1: C1-C2-N4-N5 -59°; N7-C8-O9-B10 0°; C8-O9-B10-O11 0°; O9-B10-O11-H20 0°; O9-B10-O12-H21 -180°; hydrogen bond O11-H···N7 1.90 Å, 0.000
2: C1-C2-N4-N5 117°; N7-C8-O9-B10 1°; C8-O9-B10-O11 0°; O9-B10-O11-H20 0°; O9-B10-O12-H21 0°; hydrogen bond O11-H···N7 1.91 Å, 0.107
3: C1-C2-N4-N5 59°; N7-C8-O9-B10 94°; C8-O9-B10-O11 -170°; O9-B10-O11-H20 5°; O9-B10-O12-H21 -178°, 0.292
4: C1-C2-N4-N5 -54°; N7-C8-O9-B10 -61°; C8-O9-B10-O11 -17°; O9-B10-O11-H20 178°; O9-B10-O12-H21 177°, 0.447

## CC(C)n1nnnc1S

1: C1-C2-N4-N5 63°; N7-C8-S9-H17 0°, 0.000
2: C1-C2-N4-N5 117°; N7-C8-S9-H17 0°, 0.029
3: C1-C2-N4-N5 47°; N7-C8-S9-H17 124°, 0.073